Computed geometry (isolated molecules, Å, at the energy minimum):

54
C18H31N3S2
H -2.6488 -1.4824 -4.1041
H 2.8037 1.7480 4.8977
S -0.9294 2.8008 3.7598
C 0.0359 3.8401 4.9038
H -0.1242 4.8891 4.6598
C 1.5510 1.7308 3.1431
H -2.7553 -1.2323 -2.3770
H -1.0960 0.2881 -3.2134
H -1.9071 0.4446 2.8620
H 0.7250 3.5000 2.2169
H 1.2208 -0.4294 0.2207
H -1.0937 2.0911 0.9955
H 2.0534 4.1101 4.1675
H -1.5580 -0.7291 -0.5984
H 0.5958 1.9182 0.5163
H 1.6376 -0.3106 -5.4135
C -0.9924 -3.2833 -1.6548
C 0.3157 -2.5044 -1.7531
H 0.9101 -2.6267 -0.8495
C 0.0886 -1.0068 -1.9866
H 1.1078 1.4165 5.2245
H -2.7852 -3.6253 -2.8150
H 0.1679 -2.0799 -4.6323
N 1.3964 -0.3344 -2.1542
H -1.3160 -3.5351 -3.7631
H -1.4857 -2.1684 1.3218
C 1.7859 2.0264 4.6259
C -1.9720 -1.4486 1.9648
H 2.4501 1.9951 2.5798
C 0.3781 2.5162 2.5393
C -0.1155 1.7399 1.3271
H -2.8951 -1.7316 2.4494
H -0.6919 -0.7183 -5.3545
H -1.5590 -2.9512 -0.7816
C -0.0580 -1.0107 -4.5165
N 0.2435 -0.5899 0.4376
C -1.8368 -3.0941 -2.9093
S 1.1877 -0.0316 2.8678
C -0.1242 0.2156 1.5933
H -0.7747 -4.3409 -1.4997
H 0.8976 -2.9154 -2.5805
C -0.8221 -0.7727 -3.2149
H 1.2218 0.6663 -2.1158
H 2.3030 -1.6470 -3.4750
C 2.0279 -0.5866 -3.4314
H -0.6556 0.7225 -0.9944
H 2.9436 -0.0000 -3.4874
C -0.5509 -0.3492 -0.7598
H -0.3978 3.6518 5.8849
N 1.1532 -0.1965 -4.5321
C -2.1028 -1.6126 -3.1662
C 1.5323 3.5032 4.9110
H 1.9438 3.7819 5.8815
C -1.4303 -0.2514 2.1824
SMILES: C=C[C@@]1(NC[C@@]23CCCC[C@@H]2CNCN3)C[C@H]2SCCC[C@H]2S1

50
C18H26N2O3S
H -2.2909 4.9670 -1.7585
C -3.0361 3.0094 -2.3778
C -2.3737 1.6480 -2.1976
O 0.6663 -0.4750 0.9998
C -4.6119 0.4933 -2.4188
C 2.1988 -2.4267 3.6405
H -2.5219 0.3868 -4.6853
H 2.0254 -2.3259 0.2605
S 4.5592 -5.6048 2.7328
C -0.5161 0.7818 -0.6166
H -1.3345 4.1686 -2.9996
C -3.3267 0.4900 -2.0648
N -2.1311 1.3141 -4.5543
H -1.4619 1.4897 -5.2893
O 0.3107 1.8024 1.3646
C 0.4648 3.4778 -1.3999
C 2.3071 -2.6645 1.2460
O 0.4876 -0.2165 3.2230
H -3.8322 3.1024 -1.6366
H 0.7013 4.5358 -1.5222
H 1.1206 3.0766 -0.6300
H 1.8250 -1.8955 4.5040
H -2.8978 -0.4365 -1.6893
C 3.1370 -3.7607 1.3940
H 3.8193 -6.0727 4.9806
H 3.3035 -3.8464 4.7888
H -5.0877 1.3807 -2.8122
H -1.1496 3.8139 -0.0609
H -5.2206 -0.3946 -2.3191
C -1.9116 4.0011 -2.0904
H 3.5049 -4.2831 0.5210
C -1.5402 1.8749 -0.9177
H -0.8835 -0.1914 -0.9497
H -0.9236 0.5610 -3.1235
H 5.2611 -5.0179 4.9664
H 5.4110 -6.7408 4.5862
C 3.5071 -4.2044 2.6705
H -3.4687 3.1239 -3.3685
C 1.8302 -1.9893 2.3723
H -2.2767 1.8617 -0.1065
C 4.7708 -5.8668 4.4962
C -1.0056 3.3338 -1.0291
C 0.9351 -0.8163 2.2673
C 3.0320 -3.5266 3.7947
H -1.1514 0.3712 1.4105
C -0.2474 0.6420 0.8601
H 0.4310 0.9636 -1.1239
H 0.3520 1.6857 2.3211
H 0.6718 2.9798 -2.3475
N -1.4323 1.4195 -3.3111
SMILES: C=C[C@@]1(NN)CC[C@H](C)[C@@H]1C[C@H](O)OC(=O)c1ccc(SC)cc1

57
C18H34N4O
H 2.9136 -1.9420 -1.8855
N -2.0950 -2.3116 3.3974
C -2.0473 1.0533 0.8193
C 0.0485 0.6729 2.8888
H 1.9605 1.4164 -0.6892
C 3.1747 -0.3520 -3.2936
C -1.2405 1.0146 -1.9105
H 1.3444 1.4798 -2.3260
H -2.0851 -3.3141 3.2396
H 3.5221 -0.4512 -1.1908
N -1.8856 -1.5825 2.1877
H -1.2116 -0.0646 -2.0668
H 0.7507 3.5004 -2.5680
N 0.2352 1.3192 1.5914
C -3.0002 0.7440 -0.3288
H -1.0006 3.6525 -2.5842
H 0.6923 -0.8942 -2.2046
C 2.7992 -0.8525 -1.9095
H -2.7117 2.3588 -1.5221
H 1.2166 1.2654 1.3435
C -0.4520 -1.5568 1.8116
C -0.2011 1.4219 -0.8436
C -0.0217 -2.9996 1.6484
C 0.3361 -0.8237 2.8933
H -3.0614 -0.3361 -0.4942
H 0.6433 3.2227 -0.0288
H -1.0354 -1.2796 -0.2387
H -2.3741 0.5128 1.7004
H 3.1323 0.7345 -3.3371
H 0.8787 -4.7745 2.3272
H -0.9676 1.4650 -2.8654
H -3.0008 -2.0448 3.7534
C -0.5704 0.7221 0.5154
H -2.1011 2.1171 1.0531
C -0.3061 -0.8231 0.4428
H 1.1077 -3.2952 3.4083
N -2.6203 1.3525 -1.5988
O 2.2837 -0.8031 -4.3049
H 1.4022 -0.9898 2.7256
H 0.7017 1.1731 3.6047
C -0.1134 3.7696 -1.9617
H -2.3917 -2.0144 1.4181
H 4.2016 -0.6471 -3.5270
H 1.2333 -2.2040 -0.1855
H 0.0851 -1.2498 3.8642
C 1.3852 -0.4916 -1.4619
H -4.0063 1.0749 -0.0693
C 1.1863 1.0103 -1.3536
C -0.1971 2.9587 -0.6700
C 1.0935 -1.1248 -0.1132
H -1.0825 3.2795 -0.1239
H -0.0240 4.8288 -1.7226
H -0.4280 -3.4881 0.7639
H 2.3367 -1.7599 -4.3427
H -0.9743 0.8514 3.2182
H 1.8507 -0.7762 0.5977
C 0.6908 -3.7254 2.5086
SMILES: C=C[C@@]1(NN)CCN[C@@]23CCNC[C@]2(CC)C[C@@H](CCO)C[C@@H]13

31
C12H16N2O
O 0.8647 -0.7629 0.8461
C 1.4564 -2.6321 -0.4809
H -0.3271 3.0593 0.9738
C -0.4757 -0.4326 1.1964
H 1.1238 1.4481 -0.9482
N -2.5002 1.2432 2.6452
H 1.5421 -2.9564 -3.8506
H 1.6399 -3.1711 0.4378
H 1.9941 -4.2493 -1.7809
H -1.6837 1.6707 3.0745
N -2.3175 1.1001 1.2390
H 1.4200 2.8258 2.6139
C -0.9871 1.0904 -0.7516
H -2.6114 0.3200 3.0382
H 1.2237 0.9901 2.6208
C 1.0142 -1.3175 -0.4034
C -0.0645 2.0676 1.3353
H -1.7315 0.3841 -1.1249
C 1.6526 -3.2256 -1.7221
H -2.7166 1.9276 0.8140
C -0.9205 0.9629 0.7700
C 0.7729 -0.5641 -1.5543
C 0.9647 -1.1840 -2.7885
H -0.5217 -0.5136 2.2819
H -1.1687 -1.1595 0.7668
H -1.3506 2.0965 -0.9829
H 0.7809 -0.6147 -3.6908
C 0.9016 1.9514 2.2462
C 1.3991 -2.5017 -2.8808
C 0.3489 0.8750 -1.4638
H 0.2775 1.2726 -2.4762
SMILES: C=C[C@@]1(NN)CCc2ccccc2OC1